Acidities of C=CC(OC(C)=O)C(=O)O, calculated (gas phase, 298.15 K, from a machine-learned potential, ±2 kJ/mol):

ion formed: atom; deprotonation enthalpy (kJ/mol)
- C=CC(OC(C)=O)C(=O)[O-]: O; 1398
- C=CC(OC([CH2-])=O)C(=O)O: C; 1459
- C=C[C-](OC(C)=O)C(=O)O: C; 1462